**Electron affinities of radicals, calculated (isolated molecules, 298.15 K, ±0.6 kcal/mol)**

| radical | anion | electron affinity (kcal/mol) |
| --- | --- | --- |
| [CH2]C(=O)OCC(OC(F)(F)F)C(=O)O | [CH2-]C(=O)OCC(OC(F)(F)F)C(=O)O | 61.9 |
| CC(=O)OC[C](OC(F)(F)F)C(=O)O | CC(=O)OC[C-](OC(F)(F)F)C(=O)O | 63.5 |
| CC(C)c1cc([S])ccn1 | CC(C)c1cc([S-])ccn1 | 65.5 |
| CC(=O)OCC(OC(F)(F)F)C([O])=O | CC(=O)OCC(OC(F)(F)F)C(=O)[O-] | 97.0 |